Enthalpies of isomers (computed, isolated molecules, 298.15 K)

C9H14O2 (±0.2 kcal/mol):

{"isomer": "C=C[C@@H]1CC[C@H](C(=O)O)CC1", "enthalpy_above_the_lowest_of_these_kcal_per_mol": 1.8}
{"isomer": "C=C[C@@H]1CC[C@@H](C(=O)O)CC1", "enthalpy_above_the_lowest_of_these_kcal_per_mol": 0.0}

C6H11NO2 (±0.19 kcal/mol):

{"isomer": "C=C[C@H](O)N/C=C\\OC", "enthalpy_above_the_lowest_of_these_kcal_per_mol": 0.0}
{"isomer": "C=C[C@H](O)N/C=C/OC", "enthalpy_above_the_lowest_of_these_kcal_per_mol": 1.9}

C10H21BN2O5 (±0.3 kcal/mol):

{"isomer": "CC(C)(CO)[C@H]1C[C@@H](/C(=N/O)B(O)O)C[C@]1(N)O", "enthalpy_above_the_lowest_of_these_kcal_per_mol": 2.2}
{"isomer": "CC(C)(CO)[C@H]1C[C@H](/C(=N\\O)B(O)O)C[C@]1(N)O", "enthalpy_above_the_lowest_of_these_kcal_per_mol": 3.1}
{"isomer": "CC(C)(CO)[C@H]1C[C@@H](/C(=N\\O)B(O)O)C[C@]1(N)O", "enthalpy_above_the_lowest_of_these_kcal_per_mol": 0.0}

C17H25N3O2S (±0.3 kcal/mol):

{"isomer": "NC[C@H]1SC[C@H](C(=O)O)[C@@H]2CCNC[C@]12CNc1ccccc1", "enthalpy_above_the_lowest_of_these_kcal_per_mol": 0.0}
{"isomer": "NC[C@H]1SC[C@@H](C(=O)O)[C@H]2CCNC[C@]12CNc1ccccc1", "enthalpy_above_the_lowest_of_these_kcal_per_mol": 3.7}
{"isomer": "NC[C@H]1SC[C@H](C(=O)O)[C@H]2CCNC[C@]12CNc1ccccc1", "enthalpy_above_the_lowest_of_these_kcal_per_mol": 1.4}
{"isomer": "NC[C@H]1SC[C@H](C(=O)O)[C@@H]2CCNC[C@@]12CNc1ccccc1", "enthalpy_above_the_lowest_of_these_kcal_per_mol": 4.6}

C10H17NOS (±0.6 kcal/mol):

{"isomer": "C=C[C@H](C[C@@H](C=C)SC)NC(C)=O", "enthalpy_above_the_lowest_of_these_kcal_per_mol": 6.3}
{"isomer": "C=C[C@H](S/C=C/C(C)(C)C)C(N)=O", "enthalpy_above_the_lowest_of_these_kcal_per_mol": 0.0}

C6H7F3O (±0.5 kcal/mol):

{"isomer": "O[C@H]1C[C@H]1/C=C/C(F)(F)F", "enthalpy_above_the_lowest_of_these_kcal_per_mol": 37.9}
{"isomer": "C/C=C/C(=O)CC(F)(F)F", "enthalpy_above_the_lowest_of_these_kcal_per_mol": 13.2}
{"isomer": "O=C1CCC[C@H]1C(F)(F)F", "enthalpy_above_the_lowest_of_these_kcal_per_mol": 0.0}
{"isomer": "FC(F)(F)[C@H]1C[C@@H]1[C@H]1CO1", "enthalpy_above_the_lowest_of_these_kcal_per_mol": 46.1}
{"isomer": "C=C/C=C/COC(F)(F)F", "enthalpy_above_the_lowest_of_these_kcal_per_mol": 28.4}
{"isomer": "C=C(/C=C/C(F)(F)F)OC", "enthalpy_above_the_lowest_of_these_kcal_per_mol": 33.0}
{"isomer": "CCCC#COC(F)(F)F", "enthalpy_above_the_lowest_of_these_kcal_per_mol": 55.8}
{"isomer": "C/C(=C\\[C@H]1CO1)C(F)(F)F", "enthalpy_above_the_lowest_of_these_kcal_per_mol": 41.3}